Bond dissociation enthalpy by substituent (calculated, gas phase, 298.15 K, ±0.5 kcal/mol)

| substituent | molecule | product | bond dissociation enthalpy (kcal/mol) |
| --- | --- | --- | --- |
| tert-butyl | CC(CC(C)(C)C)C(C)(C)C | [CH3] + CC(C)(C)[CH]CC(C)(C)C | 84.3 |
| chloro | CC(Cl)CC(C)(C)C | [CH3] + CC(C)(C)C[CH]Cl | 86.2 |
| dimethylamino | CC(CC(C)(C)C)N(C)C | [CH3] + CN(C)[CH]CC(C)(C)C | 79.3 |
| formyl | CC(C=O)CC(C)(C)C | [CH3] + CC(C)(C)C[CH]C=O | 77.7 |
| methylsulfonyl | CC(CC(C)(C)C)S(C)(=O)=O | [CH3] + CC(C)(C)C[CH]S(C)(=O)=O | 87.4 |
| fluoro | CC(F)CC(C)(C)C | [CH3] + CC(C)(C)C[CH]F | 90.9 |
| methylthio | CSC(C)CC(C)(C)C | CS[CH]CC(C)(C)C + [CH3] | 79.4 |
| cyano | CC(C#N)CC(C)(C)C | [CH3] + CC(C)(C)C[CH]C#N | 80.1 |
| methoxycarbonyl | COC(=O)C(C)CC(C)(C)C | COC(=O)[CH]CC(C)(C)C + [CH3] | 81.7 |
| hydroxy | CC(O)CC(C)(C)C | [CH3] + CC(C)(C)C[CH]O | 85.2 |
| methoxy | COC(C)CC(C)(C)C | CO[CH]CC(C)(C)C + [CH3] | 84.2 |
| bromo | CC(Br)CC(C)(C)C | [CH3] + CC(C)(C)C[CH]Br | 86.9 |
| methyl | CC(C)CC(C)(C)C | [CH3] + C[CH]CC(C)(C)C | 85.6 |
| hydroxymethyl | CC(CO)CC(C)(C)C | [CH3] + CC(C)(C)C[CH]CO | 86.2 |
| azidocarbonyl | CC(CC(C)(C)C)C(=O)N=[N+]=[N-] | [CH3] + CC(C)(C)C[CH]C(=O)N=[N+]=[N-] | 80.3 |
| carbamoyl | CC(CC(C)(C)C)C(N)=O | [CH3] + CC(C)(C)C[CH]C(N)=O | 81.8 |
| cyclopropyl | CC(CC(C)(C)C)C1CC1 | [CH3] + CC(C)(C)C[CH]C1CC1 | 83.7 |
| sulfooxy | CC(CC(C)(C)C)OS(=O)(=O)O | [CH3] + CC(C)(C)C[CH]OS(=O)(=O)O | 90.0 |
| amino | CC(N)CC(C)(C)C | [CH3] + CC(C)(C)C[CH]N | 80.9 |
| acetoxy | CC(=O)OC(C)CC(C)(C)C | CC(=O)O[CH]CC(C)(C)C + [CH3] | 88.3 |
| mercapto | CC(S)CC(C)(C)C | [CH3] + CC(C)(C)C[CH]S | 81.0 |
| nitro | CC(CC(C)(C)C)[N+](=O)[O-] | [CH3] + CC(C)(C)C[CH][N+](=O)[O-] | 86.4 |
| acetyl | CC(=O)C(C)CC(C)(C)C | CC(=O)[CH]CC(C)(C)C + [CH3] | 79.0 |
| ethynyl | C#CC(C)CC(C)(C)C | C#C[CH]CC(C)(C)C + [CH3] | 75.9 |
| carboxy | CC(CC(C)(C)C)C(=O)O | [CH3] + CC(C)(C)C[CH]C(=O)O | 81.3 |
| trifluoromethyl | CC(CC(C)(C)C)C(F)(F)F | [CH3] + CC(C)(C)C[CH]C(F)(F)F | 88.8 |
| phenyl | CC(CC(C)(C)C)c1ccccc1 | [CH3] + CC(C)(C)C[CH]c1ccccc1 | 75.1 |
| vinyl | C=CC(C)CC(C)(C)C | C=C[CH]CC(C)(C)C + [CH3] | 71.9 |
| benzyl | CC(Cc1ccccc1)CC(C)(C)C | [CH3] + CC(C)(C)C[CH]Cc1ccccc1 | 85.9 |
| aminomethyl | CC(CN)CC(C)(C)C | [CH3] + CC(C)(C)C[CH]CN | 86.4 |
| acetamido | CC(=O)NC(C)CC(C)(C)C | CC(=O)N[CH]CC(C)(C)C + [CH3] | 81.5 |
| ethyl | CCC(C)CC(C)(C)C | CC[CH]CC(C)(C)C + [CH3] | 85.5 |
| H | CCCC(C)(C)C | [CH3] + [CH2]CC(C)(C)C | 88.7 |
| isopropyl | CC(C)C(C)CC(C)(C)C | CC(C)[CH]CC(C)(C)C + [CH3] | 84.7 |